Electron affinities of radicals, computed (isolated molecules, 298.15 K, ±2 kJ/mol)

radical	anion	electron affinity (kJ/mol)
[O]CCOC(=O)c1cccc(C=O)c1	O=Cc1cccc(C(=O)OCC[O-])c1	229